**Computed tautomeric equilibria (gas phase, 298.15 K, machine-learned potential, ±1.5 kJ/mol)**

| tautomer A | tautomer B | ΔH (A to B) (kJ/mol) | ΔG (A to B) (kJ/mol) |
| --- | --- | --- | --- |
| OCC(O)=NCCl | O=C(CO)NCCl | -53 | -55 |
| OC=C(O)NCCl | O=C(CO)NCCl | -95 | -97 |
| O=CC(O)NCCl | O=C(CO)NCCl | -69 | -70 |
| COCC(N)C=C(O)O | COCC(N)CC(=O)O | -81 | -81 |
| COCNC(O)=CO | COCNC(=O)CO | -107 | -109 |
| COCN=C(O)CO | COCNC(=O)CO | -48 | -51 |
| COCNC(O)C=O | COCNC(=O)CO | -82 | -82 |
| OC(S)=C(O)CCCl | O=C(CCCl)C(O)S | -29 | -30 |
| OC(=CCCl)C(O)S | O=C(CCCl)C(O)S | -45 | -46 |
| O=C(S)C(O)CCCl | O=C(CCCl)C(O)S | 24 | 22 |
| OC(=S)C(O)CCCl | O=C(CCCl)C(O)S | 10 | 6 |
| NCC=[N+]([O-])O | NCC[N+](=O)[O-] | -55 | -53 |
| C#Cc1coc(=N)[nH]1 | C#Cc1coc(N)n1 | -39 | -36 |
| N#CC1=NCC(=O)C=C1 | N#Cc1ccc(O)cn1 | -87 | -84 |
| C=C(O)OOCC#N | CC(=O)OOCC#N | -109 | -111 |
| C#CCC=C(O)N(C)C | C#CCCC(=O)N(C)C | -101 | -106 |
| O=CCCCl | OC=CCCl | 33 | 35 |
| N=C1CC=NC=C1O | Nc1ccncc1O | -99 | -97 |
| NC1=CC=NCC1=O | Nc1ccncc1O | -59 | -57 |
| N=C1CC=NCC1=O | Nc1ccncc1O | -106 | -103 |
| NC1C=CN=CC1=O | Nc1ccncc1O | -124 | -121 |
| O=C(O)C(Br)=C(O)O | O=C(O)C(Br)C(=O)O | -26 | -29 |